Calculated bond dissociation enthalpies of C=CCC(N)CC(C)=O (gas phase, 298.15 K, ±2 kJ/mol)

bond: radicals formed | bond dissociation enthalpy (kJ/mol)
C-C: [CH]=C (vinyl radical) + [CH2]C(N)CC(C)=O | 423.6
C-C: [CH2]C=C (allyl radical) + CC(=O)C[CH]N | 286.9
C-N: C=CC[CH]CC(C)=O + [NH2] (amino radical) | 368.8
C-C: C=CC[CH]N + [CH2]C(C)=O | 327.3
C-C: [CH2]C(N)CC=C + C[C]=O (acetyl radical) | 359.9
C-C: C=CCC(N)C[C]=O + [CH3] (methyl radical) | 358.4
C-H: [CH]=CCC(N)CC(C)=O + [H] (hydrogen atom) | 463.8
C-H: C=[C]CC(N)CC(C)=O + [H] (hydrogen atom) | 449.3
C-H: C=C[CH]C(N)CC(C)=O + [H] (hydrogen atom) | 360.4
C-H: C=CC[C](N)CC(C)=O + [H] (hydrogen atom) | 381.8
N-H: C=CCC([NH])CC(C)=O + [H] (hydrogen atom) | 425.5
C-H: C=CCC(N)[CH]C(C)=O + [H] (hydrogen atom) | 395.1
C-H: [CH2]C(=O)CC(N)CC=C + [H] (hydrogen atom) | 403.6